## Calculated reaction thermochemistry (gas phase, 298.15 K, ±1.5 to 5 kJ/mol)

reaction: type; reaction enthalpy (kJ/mol); Gibbs energy of reaction (kJ/mol)
C=CC(OCC=Cc1cccs1)S(C)=O + chlorine, ClCl ⇌ C=CC(Cl)(OCC=Cc1cccs1)S(C)=O + hydrogen chloride, Cl: chlorination of a saturated carbon; -126.4; -121.6
C=CC(OCC=Cc1cccs1)S(C)=O + water, O ⇌ C=CC(OCC(O)Cc1cccs1)S(C)=O: addition of water to the C=C bond; -56.5; -3.2
N=CCC1CO1 + hydrogen, [H][H] ⇌ NCCC1CO1: hydrogenation of the C=N bond; -95.6; -57.8
N=CCC1CO1 + chlorine, ClCl ⇌ N=CC(Cl)C1CO1 + hydrogen chloride, Cl: chlorination of a saturated carbon; -116.6; -113.8
COCSCCCl + hydrogen peroxide, OO ⇌ COCS(=O)CCCl + water, O: oxidation of the sulfur atom with hydrogen peroxide; -195.8; -192.1
COCSCCCl + methane, C ⇌ CCSCOC + chloromethane, CCl: exchange of groups with methane; 20.9; 15.0
COCCC(=O)C(=O)O + methylamine, CN ⇌ CN=C(CCOC)C(=O)O + water, O: imine formation with methylamine; -30.1; -25.1
COCCC(=O)C(=O)O + methanol, CO ⇌ COCCC(=O)C(=O)OC + water, O: esterification with methanol; -11.0; -7.4
CC(=O)c1cc(Cc2ccccc2)no1 + chlorine, ClCl ⇌ CC(=O)c1cc(C(Cl)c2ccccc2)no1 + hydrogen chloride, Cl: chlorination of a saturated carbon; -109.7; -106.7
CP(C)n1nccc1Cl + nitric acid, O[N+](=O)[O-] ⇌ CP(C)n1ncc([N+](=O)[O-])c1Cl + water, O: nitration of the aromatic ring with nitric acid; -105.6; -99.9
CP(C)n1nccc1Cl + nitric acid, O[N+](=O)[O-] ⇌ CP(C)n1nc([N+](=O)[O-])cc1Cl + water, O: nitration of the aromatic ring with nitric acid; -110.2; -104.6
CC#CC1C(=O)NC(=O)C1c1ccc(N)cc1 + chlorine, ClCl ⇌ CC#CC1C(=O)NC(=O)C1c1ccc(N)cc1Cl + hydrogen chloride, Cl: chlorination of the aromatic ring; -127.0; -122.5
CC#CC1C(=O)NC(=O)C1c1ccc(N)cc1 + methane, C ⇌ C#CC1C(=O)NC(=O)C1c1ccc(N)cc1 + ethane, CC: exchange of groups with methane; 31.8; 32.0
O=C(OC1CCOCC1)c1cc(CSC2CCCCCCC2)no1 + hydrogen peroxide, OO ⇌ O=C(OC1CCOCC1)c1cc(CS(=O)C2CCCCCCC2)no1 + water, O: oxidation of the sulfur atom with hydrogen peroxide; -216.9; -210.9
O=C(OC1CCOCC1)c1cc(CSC2CCCCCCC2)no1 + methane, C ⇌ Cc1cc(CSC2CCCCCCC2)no1 + O=COC1CCOCC1: exchange of groups with methane; 16.9; -0.4
NC(O)Cc1ccco1 + chlorine, ClCl ⇌ NC(O)(Cl)Cc1ccco1 + hydrogen chloride, Cl: chlorination of a saturated carbon; -145.0; -141.6
NC(O)Cc1ccco1 + chlorine, ClCl ⇌ NC(O)C(Cl)c1ccco1 + hydrogen chloride, Cl: chlorination of a saturated carbon; -118.1; -115.2
ON=CS + hydrogen, [H][H] ⇌ ONCS: hydrogenation of the C=N bond; -54.4; -19.3
Sc1cc(Br)c(Br)o1 + hydrogen chloride, Cl ⇌ Sc1cc(Br)c(Cl)o1 + hydrogen bromide, Br: exchange of bromine for chlorine; 3.8; 3.8
Sc1cc(Br)c(Br)o1 + nitric acid, O[N+](=O)[O-] ⇌ O=[N+]([O-])c1c(S)oc(Br)c1Br + water, O: nitration of the aromatic ring with nitric acid; -98.3; -90.3
COC(=O)CCCOC(C)=O + chlorine, ClCl ⇌ COC(=O)C(Cl)CCOC(C)=O + hydrogen chloride, Cl: chlorination of a saturated carbon; -111.3; -110.5
COC(=O)CCCOC(C)=O + water, O ⇌ CC(=O)OCCCC(=O)O + methanol, CO: hydrolysis of the C(=O)-O bond; 21.4; 12.3